## Electron affinities of radicals (computed, isolated molecules, 298.15 K, ±2 kJ/mol)

radical	anion	electron affinity (kJ/mol)
CSC1COC([N]C(C)=O)C1	CSC1COC([N-]C(C)=O)C1	291
[CH2]C(=O)NC1CC(SC)CO1	[CH2-]C(=O)NC1CC(SC)CO1	176